# Computed conformers of O=C(O)CCOC(=O)OCC(=O)O (isolated molecules, atoms numbered as in the SMILES, hydrogens last, machine-learned potential, ±0.1 kcal/mol)

conformer	shape	ΔE (kcal/mol)
1	O1-C2-O3-H14 0°; O1-C2-C4-C5 22°; C2-C4-C5-O6 70°; C4-C5-O6-C7 -175°; C5-O6-C7-O8 0°	0.00
2	O1-C2-O3-H14 0°; O1-C2-C4-C5 1°; C2-C4-C5-O6 -175°; C4-C5-O6-C7 -80°; C5-O6-C7-O8 2°	0.12
3	O1-C2-O3-H14 -1°; O1-C2-C4-C5 -29°; C2-C4-C5-O6 -68°; C4-C5-O6-C7 -82°; C5-O6-C7-O8 1°	0.26
4	O1-C2-O3-H14 0°; O1-C2-C4-C5 1°; C2-C4-C5-O6 -179°; C4-C5-O6-C7 -179°; C5-O6-C7-O8 -1°	0.42
5	O1-C2-O3-H14 0°; O1-C2-C4-C5 0°; C2-C4-C5-O6 175°; C4-C5-O6-C7 79°; C5-O6-C7-O8 -1°	0.87